## Interaction energies (computed, isolated molecules, molecules kept rigid in the shapes that they have in contact, zero with the same shapes far apart, ±0.1 kcal/mol)

### CP(C)[SiH2]CBr and CN(C)C, Br···C

| distance (Å) | energy (kcal/mol) |
| --- | --- |
| 3.40 | -3.1 |
| 3.60 | -5.1 |
| 3.80 | -5.5 |
| 4.00 | -5.3 |
| 4.20 | -4.7 |
| 4.50 | -3.8 |
| 4.80 | -2.9 |
| 5.30 | -1.9 |
| 5.80 | -1.2 |
| 6.80 | -0.6 |
| 7.80 | -0.3 |
| 9.80 | -0.1 |

### O[C@@H](S)CCl and C1CO1, H···O

| distance (Å) | energy (kcal/mol) |
| --- | --- |
| 1.42 | -2.1 |
| 1.62 | -7.6 |
| 1.82 | -8.7 |
| 2.02 | -8.1 |
| 2.22 | -7.0 |
| 2.52 | -5.2 |
| 2.82 | -3.8 |
| 3.32 | -2.2 |
| 3.82 | -1.4 |
| 4.82 | -0.6 |
| 5.82 | -0.3 |
| 7.82 | -0.1 |

### Nc1ccccc1 and CS(C)=O, H···O

| distance (Å) | energy (kcal/mol) |
| --- | --- |
| 1.63 | -4.3 |
| 1.83 | -8.2 |
| 2.03 | -9.0 |
| 2.23 | -8.6 |
| 2.43 | -7.6 |
| 2.73 | -6.0 |
| 3.03 | -4.6 |
| 3.53 | -2.9 |
| 4.03 | -1.9 |
| 5.03 | -0.9 |
| 6.03 | -0.5 |
| 8.03 | -0.2 |

### CN(C)/C=C/S and C#C, N···C

| distance (Å) | energy (kcal/mol) |
| --- | --- |
| 2.92 | -1.2 |
| 3.12 | -3.0 |
| 3.32 | -3.4 |
| 3.52 | -3.2 |
| 3.72 | -2.8 |
| 4.02 | -2.1 |
| 4.32 | -1.5 |
| 4.82 | -0.9 |
| 5.32 | -0.5 |
| 6.32 | -0.2 |
| 7.32 | -0.1 |
| 9.32 | 0.0 |

### O/C=C/B(O)O and CS, H···S

| distance (Å) | energy (kcal/mol) |
| --- | --- |
| 1.92 | -2.2 |
| 2.12 | -5.2 |
| 2.32 | -5.9 |
| 2.52 | -5.5 |
| 2.72 | -4.8 |
| 3.02 | -3.6 |
| 3.32 | -2.7 |
| 3.82 | -1.6 |
| 4.32 | -1.0 |
| 5.32 | -0.4 |
| 6.32 | -0.2 |
| 8.32 | -0.1 |

### CC(C)CO[SiH3] and c1cc[nH]c1, O···H

| distance (Å) | energy (kcal/mol) |
| --- | --- |
| 1.56 | -2.2 |
| 1.76 | -5.7 |
| 1.96 | -6.5 |
| 2.16 | -6.1 |
| 2.36 | -5.3 |
| 2.66 | -4.1 |
| 2.96 | -3.0 |
| 3.46 | -1.8 |
| 3.96 | -1.2 |
| 4.96 | -0.5 |
| 5.96 | -0.3 |
| 7.96 | -0.1 |